Geometry and vibrations, computed (isolated molecules, Å, at the energy minimum)

**Cc1ccc(N(N)[C@H](C)CNC(=O)Nc2ccn[nH]2)cc1, C14H20N6O**

41
C14H20N6O
H 0.1045 0.3343 -2.2241
H -1.3606 -3.1560 -0.2068
N -1.0137 -1.7420 1.2506
C 0.9116 1.8171 -0.9302
H -0.7744 -1.5980 -1.9803
N -2.6732 1.7058 -0.6092
H -0.4317 -1.4582 2.0202
C 1.6330 2.1192 0.2214
C 1.9261 -0.2737 0.5607
H 2.3746 -1.0605 1.1487
C -2.0376 1.6617 0.5752
H 2.4524 4.0841 -0.0881
C -1.6277 -0.7430 0.5522
H -0.9364 0.6175 1.9188
H -2.8920 0.9034 -1.1735
H 0.5642 -1.8119 -2.9318
H 0.9050 4.0684 0.7464
H 0.4624 -4.5704 -1.3731
C -0.6411 -2.9802 0.5898
C -2.5256 3.7222 0.0067
H 2.3753 3.5905 1.6010
N 0.9472 -1.9022 -0.9927
C 1.8551 3.5428 0.6457
H -0.7227 -3.7982 1.3061
H 1.0811 -5.0748 0.2089
H 1.4718 -2.7308 0.8215
H 2.1551 -4.2902 -0.9584
C 2.1402 1.0443 0.9486
C 1.1410 -4.3095 -0.5647
C 0.7793 -2.9514 0.0112
H 0.4910 2.6204 -1.5229
C 0.6854 0.5070 -1.3319
N -1.5929 0.4846 1.1694
H 2.7314 1.2344 1.8362
N -2.9832 2.9670 -0.9836
C -1.9202 2.9600 1.0254
H -1.4671 3.2962 1.9407
O -2.1989 -0.9256 -0.5170
H -2.6495 4.7904 -0.0406
C 1.1691 -0.5741 -0.5828
N 0.0916 -2.1208 -2.0940

Frequencies (harmonic, cm-1): 32, 42, 46, 55, 62, 81, 104, 128, 140, 157, 170, 196, 217, 257, 267, 284, 306, 320, 333, 356, 358, 369, 392, 414, 438, 467, 494, 518, 529, 550, 578, 598, 650, 673, 691, 714, 721, 731, 755, 770, 804, 809, 824, 833, 879, 886, 925, 933, 934, 944, 972, 977, 1009, 1010, 1028, 1049, 1056, 1065, 1086, 1107, 1140, 1148, 1155, 1164, 1214, 1233, 1248, 1251, 1256, 1276, 1310, 1317, 1320, 1332, 1348, 1353, 1358, 1389, 1405, 1415, 1416, 1429, 1446, 1486, 1492, 1493, 1504, 1506, 1515, 1550, 1565, 1580, 1614, 1648, 1663, 1676, 1740, 3033, 3048, 3063, 3091, 3099, 3118, 3125, 3136, 3146, 3163, 3169, 3202, 3218, 3249, 3267, 3425, 3567, 3616, 3634, 3655
Zero-point energy: 903.6 kJ/mol
Entropy at 298.15 K (vibrations below 60 cm^-1 counted as 60): 608.7 J/(mol K)
Rotational constants (GHz): 0.510, 0.265, 0.213

**Cc1ccc(N)c(C(=O)OC/C=N/O)c1, C10H12N2O3**

27
C10H12N2O3
C 1.1142 -0.7871 -1.7164
C 0.6264 -0.1489 -0.5598
H 1.1913 -2.6724 -0.9659
C 0.9393 1.3304 -2.8893
C 0.4200 -0.9163 0.6759
O 0.5712 -2.1181 0.7948
H 1.0650 1.8938 -3.8056
H 0.9702 4.0433 -2.0747
H -4.0732 -1.5614 4.4023
C -0.1754 -0.8478 2.9496
C 0.1126 3.4414 -1.7737
H 1.5622 -2.5391 -2.6380
H -0.0574 1.6824 0.3056
H -0.2108 3.7845 -0.7931
C 0.4589 1.9800 -1.7421
O -3.5131 -1.9470 3.7251
O 0.0252 -0.1490 1.7104
N -2.3510 -1.1779 3.8180
H -0.6921 3.6409 -2.4817
H 0.6421 -1.5505 3.0973
H -0.1655 -0.0821 3.7178
H -1.6811 -2.3689 2.2705
C 0.3142 1.2219 -0.5980
N 1.4953 -2.1029 -1.7376
C 1.2597 -0.0089 -2.8797
C -1.4862 -1.5576 2.9644
H 1.6382 -0.4830 -3.7760

Frequencies (harmonic, cm-1): 28, 36, 63, 77, 102, 134, 156, 162, 223, 257, 309, 324, 331, 370, 394, 416, 422, 444, 461, 479, 537, 552, 583, 591, 691, 717, 781, 809, 818, 831, 904, 918, 923, 965, 978, 1005, 1024, 1042, 1069, 1085, 1127, 1157, 1181, 1237, 1271, 1279, 1304, 1325, 1339, 1378, 1400, 1420, 1448, 1451, 1487, 1494, 1508, 1539, 1610, 1638, 1679, 1701, 1739, 3036, 3088, 3099, 3125, 3153, 3166, 3166, 3183, 3209, 3566, 3706, 3842
Zero-point energy: 562.6 kJ/mol
Entropy at 298.15 K (vibrations below 60 cm^-1 counted as 60): 510.2 J/(mol K)
Rotational constants (GHz): 1.038, 0.296, 0.249

**Cc1ccc(N)c(C(=O)OC/C=N\O)c1, C10H12N2O3**

27
C10H12N2O3
O 1.0202 1.2341 -0.3175
H 1.8073 6.0329 -1.1894
O 1.7676 5.0748 -1.1690
N -2.4106 -0.8599 -1.6317
H -2.3163 0.1070 -1.8931
C -0.9469 -3.1232 0.8477
H 1.4056 -4.0594 2.0190
C 0.4490 -1.2041 0.7011
C -1.8045 -2.5887 -0.0876
N 0.6686 4.8364 -0.3238
H 1.3254 -0.6453 0.9955
H 0.6562 -3.0773 3.2700
C 0.2073 -2.4412 1.2629
C 1.1285 -3.0403 2.2877
H -3.3207 -1.2766 -1.6836
H -0.3413 3.2958 0.4411
H 2.0415 -2.4555 2.3777
H -1.1679 -4.0970 1.2670
H -2.6808 -3.1420 -0.3996
O -0.8292 1.3184 -1.5735
H 2.3858 2.6912 -0.5732
H 1.2290 2.5563 -1.9071
C 0.4883 3.5834 -0.1894
C -1.5620 -1.3289 -0.6665
C 1.3409 2.5308 -0.8246
C -0.1282 0.7069 -0.7902
C -0.4127 -0.6285 -0.2498

Frequencies (harmonic, cm-1): 29, 44, 45, 61, 95, 133, 147, 164, 214, 281, 315, 326, 338, 371, 392, 415, 434, 454, 477, 499, 530, 539, 586, 684, 704, 717, 777, 809, 811, 830, 839, 917, 918, 927, 978, 1011, 1038, 1042, 1069, 1084, 1098, 1135, 1181, 1238, 1276, 1294, 1308, 1328, 1340, 1357, 1382, 1414, 1420, 1449, 1474, 1495, 1508, 1538, 1609, 1637, 1679, 1717, 1742, 3036, 3083, 3099, 3126, 3142, 3166, 3184, 3202, 3207, 3567, 3712, 3851
Zero-point energy: 562.5 kJ/mol
Entropy at 298.15 K (vibrations below 60 cm^-1 counted as 60): 511.5 J/(mol K)
Rotational constants (GHz): 1.239, 0.287, 0.241

**Cc1ccc(N)c(NN)c1, C7H11N3**

21
C7H11N3
N 1.6484 1.7459 -1.9589
C -1.7233 -0.4309 -0.2923
H -0.0541 -0.2183 -3.0531
H -2.7222 -0.5586 -0.6898
C -0.2123 -0.4799 1.6045
H 2.5545 0.2029 -1.1119
C 0.0436 -0.6586 3.0749
H 0.9551 -1.2291 3.2498
H -0.7810 -1.1852 3.5514
H -1.7001 -0.3821 -2.8792
C -0.6807 -0.1175 -1.1558
H -2.3157 -0.8661 1.7180
C -1.4891 -0.6094 1.0686
H 0.9449 1.8246 -2.6825
H 1.3265 2.3302 -1.1912
H 0.1565 0.3037 3.5758
N 1.6521 0.3729 -1.5299
H 1.8328 -0.0198 1.1211
C 0.8266 -0.1417 0.7348
C 0.6078 0.0457 -0.6235
N -0.8707 0.0712 -2.5307

Frequencies (harmonic, cm-1): 16, 101, 143, 162, 242, 287, 300, 335, 376, 410, 444, 476, 498, 576, 631, 725, 737, 774, 800, 836, 843, 888, 949, 952, 988, 1024, 1064, 1104, 1158, 1175, 1190, 1274, 1301, 1311, 1331, 1359, 1418, 1438, 1494, 1496, 1512, 1562, 1634, 1645, 1674, 1696, 3036, 3100, 3124, 3152, 3168, 3185, 3435, 3515, 3545, 3562, 3632
Zero-point energy: 471.3 kJ/mol
Entropy at 298.15 K (vibrations below 60 cm^-1 counted as 60): 405.2 J/(mol K)
Rotational constants (GHz): 2.316, 1.019, 0.747

**Cc1ccc(N)c2nc(P(C)C)cc(C)c12, C13H17N2P**

33
C13H17N2P
C 0.7452 0.7102 0.7535
H 2.2422 3.2637 0.9478
H 1.9906 -3.5980 0.9284
H -2.3038 1.5325 -0.5062
C 1.9381 1.1616 1.4077
C 2.7876 -1.1371 1.3946
C 2.9037 0.2250 1.7073
H -3.0073 0.6761 -2.8277
C -0.4556 3.0173 0.6009
N 1.5142 -2.9191 0.3616
N -0.4665 -1.2349 -0.1584
C -0.3709 1.5316 0.3757
H 1.5031 2.9785 2.5177
H 3.8049 0.5589 2.2048
H 0.5613 -3.1547 0.1332
C 1.6620 -1.6030 0.7602
H -1.8612 -0.5672 -3.3701
H 3.5923 -1.8175 1.6401
C 2.2239 2.5893 1.8015
C -2.8374 -0.3957 -2.9162
H -2.2524 -3.4462 -0.7539
H -1.3699 -2.8157 -2.1549
H 3.2044 2.6337 2.2713
H -0.3907 3.2726 1.6555
H -1.4087 3.3828 0.2256
H -3.6130 -0.8053 -3.5627
C -2.3415 -2.8576 -1.6645
C -1.4466 0.9307 -0.2302
C -1.4697 -0.4564 -0.4932
H 0.3362 3.5508 0.0808
C 0.6200 -0.6769 0.4455
P -2.9675 -1.1881 -1.2582
H -3.0671 -3.3420 -2.3177

Frequencies (harmonic, cm-1): 28, 37, 82, 114, 121, 128, 181, 189, 202, 208, 239, 266, 281, 301, 334, 345, 358, 364, 385, 395, 464, 479, 517, 535, 548, 596, 615, 645, 654, 689, 694, 734, 769, 814, 830, 836, 879, 883, 899, 926, 936, 940, 971, 984, 1033, 1051, 1060, 1065, 1106, 1170, 1183, 1240, 1255, 1301, 1314, 1328, 1339, 1371, 1383, 1406, 1413, 1429, 1460, 1464, 1476, 1478, 1485, 1486, 1507, 1517, 1528, 1543, 1594, 1622, 1646, 1657, 3031, 3037, 3048, 3062, 3117, 3121, 3123, 3126, 3129, 3136, 3137, 3143, 3166, 3169, 3186, 3558, 3682
Zero-point energy: 719.4 kJ/mol
Entropy at 298.15 K (vibrations below 60 cm^-1 counted as 60): 532.6 J/(mol K)
Rotational constants (GHz): 0.769, 0.350, 0.249